Calculated reaction thermochemistry (gas phase, 298.15 K, from a machine-learned potential, ±2 kJ/mol)

{"reaction": "C=CCOC(C)C=C + methane (C) ⇌ propene (C=CC) + C=CC(C)OC", "reaction_enthalpy_kj_per_mol": 18}
{"reaction": "C=CCOC(C)C=C + hydrogen bromide (Br) ⇌ C=CC(C)OCCCBr", "reaction_enthalpy_kj_per_mol": -77}
{"reaction": "C=CCOC(C)C=C + 1,3-butadiene (C=CC=C) ⇌ C=CCOC(C)C1CC=CCC1", "reaction_enthalpy_kj_per_mol": -164}
{"reaction": "C=CCOC(C)C=C + bromine (BrBr) ⇌ C=CCOC(C)C(Br)CBr", "reaction_enthalpy_kj_per_mol": -120}
{"reaction": "C=CCOC(C)C=C + hydrogen bromide (Br) ⇌ C=CCOC(C)C(C)Br", "reaction_enthalpy_kj_per_mol": -79}
{"reaction": "C=CCOC(C)C=C + methane (C) ⇌ propene (C=CC) + C=CCOCC", "reaction_enthalpy_kj_per_mol": 22}
{"reaction": "C=CCOC(C)C=C + chlorine (ClCl) ⇌ C=CC(C)OC(Cl)C=C + hydrogen chloride (Cl)", "reaction_enthalpy_kj_per_mol": -144}
{"reaction": "C=CCOC(C)C=C + hydrogen ([H][H]) ⇌ C=CC(C)OCCC", "reaction_enthalpy_kj_per_mol": -131}
{"reaction": "N#Cc1nsnc1Cl + water (O) ⇌ NC(=O)c1nsnc1Cl", "reaction_enthalpy_kj_per_mol": -95}
{"reaction": "N#Cc1nsnc1Cl + methane (C) ⇌ hydrogen cyanide (C#N) + Cc1nsnc1Cl", "reaction_enthalpy_kj_per_mol": -4}
{"reaction": "N#CC(CN)CN + chlorine (ClCl) ⇌ N#CC(CN)C(N)Cl + hydrogen chloride (Cl)", "reaction_enthalpy_kj_per_mol": -143}
{"reaction": "N#CC(CN)CN + methane (C) ⇌ acetonitrile (CC#N) + NCCCN", "reaction_enthalpy_kj_per_mol": 17}
{"reaction": "N#CC(CN)CN + methane (C) ⇌ hydrogen cyanide (C#N) + CC(CN)CN", "reaction_enthalpy_kj_per_mol": 44}
{"reaction": "N#CC(CN)CN + chlorine (ClCl) ⇌ N#CC(Cl)(CN)CN + hydrogen chloride (Cl)", "reaction_enthalpy_kj_per_mol": -114}
{"reaction": "N#CC(CN)CN + water (O) ⇌ NCC(CN)C(N)=O", "reaction_enthalpy_kj_per_mol": -84}
{"reaction": "COCC(=O)CC(N)=O + hydrogen cyanide (C#N) ⇌ COCC(O)(C#N)CC(N)=O", "reaction_enthalpy_kj_per_mol": -62}
{"reaction": "COCC(=O)CC(N)=O + water (O) ⇌ COCC(=O)CC(=O)O + ammonia (N)", "reaction_enthalpy_kj_per_mol": 7}
{"reaction": "COCC(=O)CC(N)=O + chlorine (ClCl) ⇌ COCC(=O)C(Cl)C(N)=O + hydrogen chloride (Cl)", "reaction_enthalpy_kj_per_mol": -104}
{"reaction": "COCC(=O)CC(N)=O + chlorine (ClCl) ⇌ COC(Cl)C(=O)CC(N)=O + hydrogen chloride (Cl)", "reaction_enthalpy_kj_per_mol": -133}
{"reaction": "COCC(=O)CC(N)=O + methanol (CO) ⇌ COCC(O)(CC(N)=O)OC", "reaction_enthalpy_kj_per_mol": -57}
{"reaction": "COCC(=O)CC(N)=O + methylamine (CN) ⇌ CN=C(COC)CC(N)=O + water (O)", "reaction_enthalpy_kj_per_mol": -8}
{"reaction": "COCC(=O)CC(N)=O + hydroxylamine (NO) ⇌ COCC(CC(N)=O)=NO + water (O)", "reaction_enthalpy_kj_per_mol": -51}
{"reaction": "COCC(=O)CC(N)=O + methane (C) ⇌ CC(=O)CC(N)=O + dimethyl ether (COC)", "reaction_enthalpy_kj_per_mol": 10}
{"reaction": "O=C(C[SiH3])CCO + methanol (CO) ⇌ COC(O)(C[SiH3])CCO", "reaction_enthalpy_kj_per_mol": -30}
{"reaction": "O=C(C[SiH3])CCO + methane (C) ⇌ 1-propanol (CCCO) + O=CC[SiH3]", "reaction_enthalpy_kj_per_mol": 52}
{"reaction": "O=C(C[SiH3])CCO + water (O) ⇌ OCCC(O)(O)C[SiH3]", "reaction_enthalpy_kj_per_mol": -18}
{"reaction": "O=C(C[SiH3])CCO + methane (C) ⇌ CC[SiH3] + O=CCCO", "reaction_enthalpy_kj_per_mol": 52}
{"reaction": "O=C(C[SiH3])CCO + hydrogen ([H][H]) ⇌ OCCC(O)C[SiH3]", "reaction_enthalpy_kj_per_mol": -45}
{"reaction": "O=C(C[SiH3])CCO ⇌ O=CCC(=O)C[SiH3] + hydrogen ([H][H])", "reaction_enthalpy_kj_per_mol": 89}
{"reaction": "O=C(C[SiH3])CCO + chlorine (ClCl) ⇌ O=C(C[SiH3])CC(O)Cl + hydrogen chloride (Cl)", "reaction_enthalpy_kj_per_mol": -143}
{"reaction": "O=C(C[SiH3])CCO + methylamine (CN) ⇌ CN=C(C[SiH3])CCO + water (O)", "reaction_enthalpy_kj_per_mol": -5}
{"reaction": "CSCc1cnoc1F + chlorine (ClCl) ⇌ Fc1oncc1CSCCl + hydrogen chloride (Cl)", "reaction_enthalpy_kj_per_mol": -115}
{"reaction": "CSCc1cnoc1F + chlorine (ClCl) ⇌ CSCc1c(Cl)noc1F + hydrogen chloride (Cl)", "reaction_enthalpy_kj_per_mol": -112}
{"reaction": "CSCc1cnoc1F + hydrogen peroxide (OO) ⇌ CS(=O)Cc1cnoc1F + water (O)", "reaction_enthalpy_kj_per_mol": -221}
{"reaction": "CSCc1cnoc1F + nitric acid (O[N+](=O)[O-]) ⇌ CSCc1c([N+](=O)[O-])noc1F + water (O)", "reaction_enthalpy_kj_per_mol": -87}
{"reaction": "CSCc1cnoc1F + chlorine (ClCl) ⇌ CSC(Cl)c1cnoc1F + hydrogen chloride (Cl)", "reaction_enthalpy_kj_per_mol": -112}